Conformers (computed, gas phase, atoms numbered as in the SMILES, hydrogens last, ±0.4 kJ/mol)

**NC[C@H]1C[C@@H]([N+](=O)[O-])CO1**

conformer,shape,energy above the lowest (kJ/mol)
1,H11-N1-C2-C3 -67°; N1-C2-C3-C4 -53°; C4-C5-N6-O7 -66°,0.0
2,H11-N1-C2-C3 -61°; N1-C2-C3-C4 -176°; C4-C5-N6-O7 -174°,3.7
3,H11-N1-C2-C3 -165°; N1-C2-C3-C4 67°; C4-C5-N6-O7 -171°,4.6
4,H11-N1-C2-C3 180°; N1-C2-C3-C4 179°; C4-C5-N6-O7 -129°,9.4
5,H11-N1-C2-C3 -63°; N1-C2-C3-C4 -176°; C4-C5-N6-O7 -127°,10.3

**NC[C@H]1CO[C@H](Br)C1**

conformer,shape,energy above the lowest (kJ/mol)
1,H9-N1-C2-C3 67°; N1-C2-C3-C4 63°,0.0
2,H9-N1-C2-C3 -66°; N1-C2-C3-C4 -176°,1.6
3,H9-N1-C2-C3 59°; N1-C2-C3-C4 -179°,3.4
4,H9-N1-C2-C3 59°; N1-C2-C3-C4 -64°,3.7
5,H9-N1-C2-C3 -69°; N1-C2-C3-C4 68°,4.1